**Computed conformers (gas phase, atoms numbered as in the SMILES, hydrogens last, ±0.1 kcal/mol)**

CS(=O)(=O)Oc1ncccc1O

conformer: shape | energy above the lowest (kcal/mol)
- 1: C1-S2-O5-C6 -85°; S2-O5-C6-N7 63°; C10-C11-O12-H19 -180° | 0.00
- 2: C1-S2-O5-C6 66°; S2-O5-C6-N7 -102°; C10-C11-O12-H19 149°; hydrogen bond O12-H···O3 1.93 Å | 0.14
- 3: C1-S2-O5-C6 159°; S2-O5-C6-N7 -107°; C10-C11-O12-H19 162°; hydrogen bond O12-H···O4 1.90 Å | 1.64
- 4: C1-S2-O5-C6 86°; S2-O5-C6-N7 -80°; C10-C11-O12-H19 4° | 4.40
- 5: C1-S2-O5-C6 180°; S2-O5-C6-N7 0°; C10-C11-O12-H19 180° | 5.06

CS(=O)(=O)c1cccnc1-c1ccc(Cl)cc1

- 1: C1-S2-C5-C6 -124°; N9-C10-C11-C12 52° | 0.00
- 2: C1-S2-C5-C6 26°; N9-C10-C11-C12 134° | 4.00